## Electron affinities of radicals, computed (gas phase, 298.15 K, ±0.6 kcal/mol)

radical	anion	electron affinity (kcal/mol)
O=[N+]([O-])C1CCCC1[S]	O=[N+]([O-])C1CCCC1[S-]	62.9
[O]S(=O)(=O)OC1CCCC1c1ccccc1	O=S(=O)([O-])OC1CCCC1c1ccccc1	113.0
[O]S(=O)(=O)OC1CCCC1Cc1ccccc1	O=S(=O)([O-])OC1CCCC1Cc1ccccc1	113.2